Computed geometry of OCN(C(F)(F)F)[C@]1(NO)CC[C@@H]2NCNC[C@@H]2C1, C10H19F3N4O2 (isolated molecules, Å, at the energy minimum):

38
OCN(C(F)(F)F)[C@]1(NO)CC[C@@H]2NCNC[C@@H]2C1 C10H19F3N4O2
O 3.18 -2.04 0.16
C 2.58 -0.77 0.13
N 1.40 -0.67 -0.71
C 1.66 -0.74 -2.10
F 2.91 -0.40 -2.37
F 1.47 -1.97 -2.64
F 0.87 0.08 -2.81
C 0.16 -1.29 -0.20
N 0.46 -2.75 -0.09
O -0.72 -3.46 0.33
C -1.06 -1.02 -1.09
C -1.53 0.43 -1.05
C -1.88 0.86 0.37
N -2.38 2.24 0.39
C -1.31 3.21 0.30
N -0.31 3.01 1.35
C 0.35 1.72 1.17
C -0.71 0.63 1.33
C -0.19 -0.80 1.21
H 2.48 -2.66 0.39
H 3.33 -0.08 -0.23
H 2.28 -0.45 1.13
H 0.60 -3.09 -1.04
H -0.42 -3.90 1.13
H -0.87 -1.34 -2.11
H -1.85 -1.67 -0.70
H -2.41 0.55 -1.68
H -0.76 1.08 -1.46
H -2.72 0.23 0.70
H -2.86 2.39 1.27
H -0.87 3.14 -0.70
H -1.74 4.21 0.41
H 0.37 3.76 1.32
H 1.12 1.60 1.93
H 0.83 1.64 0.18
H -1.10 0.75 2.35
H 0.64 -0.97 1.90
H -0.99 -1.47 1.54

Rotational constants (GHz): 0.565, 0.295, 0.269